# Geometry and vibrations (computed, gas phase, Å, at the energy minimum)

## CS(=O)(=O)C(=O)C(=O)CN, C4H7NO4S

17
CS(=O)(=O)C(=O)C(=O)CN
O -0.4479 0.8926 1.8388
S 0.8109 0.8937 -0.4885
O 0.0136 -1.9048 2.0619
C 1.1705 2.5272 0.0572
C -0.1666 -1.3752 0.9973
H 0.2445 -1.9511 -1.0145
H 1.6748 2.9998 -0.7830
C -0.5583 -2.0686 -0.2852
C -0.0679 0.1757 0.9609
H 0.2414 3.0366 0.2907
O -0.1221 0.9563 -1.5795
N -1.7872 -1.5393 -0.8488
H -1.6557 -0.6298 -1.2697
O 2.0256 0.1445 -0.6245
H 1.8244 2.4738 0.9221
H -2.5380 -1.5031 -0.1748
H -0.6619 -3.1282 -0.0605

Frequencies (harmonic, cm-1): 40, 51, 116, 134, 154, 166, 192, 231, 312, 329, 349, 375, 431, 460, 510, 551, 620, 742, 757, 802, 909, 967, 972, 993, 1101, 1116, 1178, 1237, 1347, 1352, 1365, 1385, 1451, 1458, 1478, 1663, 1774, 1792, 3063, 3068, 3125, 3174, 3191, 3518, 3619
Zero-point energy: 3.324 eV
Entropy at 298.15 K (vibrations below 60 cm^-1 counted as 60): 438.4 J/(mol K)
Rotational constants (GHz): 1.726, 0.970, 0.819

## CS(=O)(=O)C(=O)C(=O)Cc1ccccc1, C10H10O4S

25
CS(=O)(=O)C(=O)C(=O)Cc1ccccc1
C -2.1946 -0.3230 -2.7597
H -2.2772 -0.9173 -3.6672
H 0.2367 -3.1265 2.8236
C 0.4001 -2.1399 2.4142
H -1.1655 -1.2275 3.5659
H 2.0039 -2.7621 1.1279
C 0.8825 1.6847 -0.7363
O 0.3671 -0.7872 -2.5888
H 0.3154 2.4832 1.1503
H -0.8023 1.0234 2.6164
C -0.1809 0.1958 2.3008
H 2.3721 -0.5132 0.1896
O -0.4097 1.2018 -3.8844
H -2.8922 0.5079 -2.7773
H -2.3320 -0.9426 -1.8789
C -0.3880 -1.0729 2.8313
C 1.3948 -1.9354 1.4639
C -0.5153 1.2618 -1.2149
S -0.5448 0.2997 -2.7838
H 2.0510 2.1516 0.9522
C 1.0476 1.7783 0.7560
C 1.6039 -0.6665 0.9372
O 1.7358 1.8893 -1.5606
C 0.8222 0.4098 1.3585
O -1.5306 1.5270 -0.6359

Frequencies (harmonic, cm-1): 10, 20, 35, 66, 84, 124, 161, 179, 199, 231, 292, 306, 331, 348, 406, 409, 438, 478, 521, 550, 597, 602, 628, 708, 734, 748, 780, 846, 860, 914, 930, 969, 973, 990, 994, 1010, 1020, 1051, 1103, 1156, 1175, 1187, 1204, 1218, 1267, 1295, 1335, 1351, 1368, 1387, 1454, 1460, 1463, 1490, 1534, 1634, 1652, 1771, 1783, 3066, 3067, 3128, 3172, 3176, 3179, 3190, 3190, 3201, 3211
Zero-point energy: 5.047 eV
Entropy at 298.15 K (vibrations below 60 cm^-1 counted as 60): 509.2 J/(mol K)
Rotational constants (GHz): 0.953, 0.372, 0.346

## CS(=O)(=O)C(=O)C(=O)Cl, C3H3ClO4S

12
CS(=O)(=O)C(=O)C(=O)Cl
H -2.1640 -0.1323 0.7551
C 0.4665 -0.7930 -0.3867
O 0.3016 0.6596 1.8044
O 2.7566 -0.2942 0.1054
C -1.7699 0.7276 0.2234
H -2.0155 0.6938 -0.8331
O -0.3415 -1.5278 -0.8664
Cl 2.4191 -2.5616 -1.1321
H -2.1224 1.6541 0.6721
S -0.0207 0.7854 0.4183
C 1.9835 -1.0524 -0.3734
O 0.5068 1.8409 -0.3870

Frequencies (harmonic, cm-1): 23, 71, 128, 166, 200, 223, 241, 329, 341, 405, 444, 488, 527, 616, 718, 732, 842, 975, 975, 1132, 1192, 1355, 1397, 1454, 1458, 1792, 1819, 3068, 3173, 3192
Zero-point energy: 1.827 eV
Entropy at 298.15 K (vibrations below 60 cm^-1 counted as 60): 410.7 J/(mol K)
Rotational constants (GHz): 2.483, 0.782, 0.677

## CS(=O)(=O)C(=O)C(=O)c1ccc(Cl)cc1, C9H7ClO4S

22
CS(=O)(=O)C(=O)C(=O)c1ccc(Cl)cc1
C 1.1997 0.5771 0.4654
O -1.6881 -1.3137 1.7654
C 1.0229 -0.6103 -0.2440
C 2.0548 -1.1150 -1.0408
H 0.4020 0.9878 1.0707
O -0.4737 -2.3945 -0.7537
O -2.3668 0.4245 -1.3963
H 2.5542 2.1894 0.9162
H -4.5927 1.0611 0.3362
O -1.8636 1.7647 0.6406
H -3.9186 0.1954 1.7521
Cl 4.9174 1.5944 -0.5229
C 3.4183 0.7482 -0.4131
C -0.2410 -1.3593 -0.1731
C -1.3774 -0.8253 0.7173
C 3.2572 -0.4384 -1.1271
C -3.9728 0.2313 0.6688
S -2.3687 0.5701 0.0271
H 1.8938 -2.0351 -1.5840
C 2.4034 1.2648 0.3804
H -4.3266 -0.7070 0.2517
H 4.0664 -0.8104 -1.7370

Frequencies (harmonic, cm-1): 18, 35, 54, 84, 92, 125, 161, 192, 206, 226, 264, 310, 317, 343, 368, 386, 413, 454, 489, 535, 556, 632, 647, 708, 747, 762, 778, 843, 855, 897, 971, 978, 980, 998, 1033, 1062, 1120, 1129, 1181, 1202, 1283, 1322, 1337, 1348, 1378, 1436, 1452, 1460, 1531, 1617, 1641, 1735, 1782, 3066, 3172, 3186, 3189, 3206, 3220, 3221
Zero-point energy: 4.013 eV
Entropy at 298.15 K (vibrations below 60 cm^-1 counted as 60): 511.6 J/(mol K)
Rotational constants (GHz): 1.091, 0.242, 0.220

## CS(=O)(=O)C(=O)C(=O)c1ccc(F)cc1, C9H7FO4S

22
CS(=O)(=O)C(=O)C(=O)c1ccc(F)cc1
O 2.2303 0.2030 1.5784
H -0.9183 2.8266 -1.2062
C -1.2960 -0.0263 0.5915
C 0.7970 1.1177 -0.1426
C -1.4285 2.0240 -0.6935
H 3.5848 -3.0498 -0.3255
H -3.4264 2.7286 -1.1073
C -0.6680 1.0251 -0.0767
H 4.1726 -1.3611 -0.2363
C -2.8090 1.9753 -0.6419
O 0.8648 -2.4562 0.1979
H 3.4700 -2.1491 1.2183
C 1.6446 0.0344 0.5477
S 1.8353 -1.5595 -0.3620
O 1.4200 2.0003 -0.6871
H -0.7168 -0.8134 1.0560
H -3.1968 -0.8889 1.1527
O 1.8255 -1.2565 -1.7602
F -4.7405 0.8694 0.0820
C -2.6822 -0.0860 0.6479
C 3.4436 -2.0749 0.1360
C -3.4062 0.9175 0.0310

Frequencies (harmonic, cm-1): 18, 35, 56, 97, 106, 128, 161, 193, 216, 247, 290, 319, 343, 381, 390, 418, 426, 460, 511, 537, 618, 643, 657, 712, 759, 782, 827, 835, 863, 900, 970, 974, 979, 995, 1030, 1063, 1120, 1178, 1182, 1276, 1286, 1333, 1342, 1349, 1378, 1448, 1452, 1460, 1553, 1639, 1652, 1735, 1782, 3066, 3172, 3189, 3191, 3208, 3223, 3224
Zero-point energy: 4.053 eV
Entropy at 298.15 K (vibrations below 60 cm^-1 counted as 60): 500.7 J/(mol K)
Rotational constants (GHz): 1.148, 0.307, 0.276

## CS(=O)(=O)C(=O)C(=O)c1ccc(N)cc1, C9H9NO4S

24
CS(=O)(=O)C(=O)C(=O)c1ccc(N)cc1
C -0.3716 0.5643 -0.9323
C -0.2866 3.8761 -1.9933
C -0.1327 -1.9193 1.8811
H 0.2236 3.1363 -2.6009
C 0.5182 -2.9823 1.2436
H 0.2310 4.8340 -2.0042
H -1.3232 4.0015 -2.2937
H -0.9413 0.0407 1.6935
O 1.0937 3.0246 0.0603
H 0.8230 -1.6053 -1.8479
O -0.0708 0.7501 -2.0988
N 0.7769 -4.1512 1.9221
C 0.8583 -2.8614 -0.1138
C -1.1366 1.7146 -0.2761
O -2.2194 1.6316 0.2218
C 0.5562 -1.7093 -0.8057
O -1.0400 4.2564 0.4663
H -0.3997 -2.0060 2.9256
H 1.3611 -3.6804 -0.6109
C -0.0978 -0.6463 -0.1691
S -0.2540 3.3512 -0.3112
H 0.7865 -4.1004 2.9249
H 1.4817 -4.7532 1.5363
C -0.4365 -0.7664 1.1824

Frequencies (harmonic, cm-1): 24, 34, 47, 103, 114, 141, 162, 190, 235, 246, 267, 305, 342, 369, 381, 397, 415, 428, 458, 469, 516, 541, 623, 644, 685, 707, 755, 796, 810, 830, 854, 860, 972, 979, 986, 993, 1027, 1078, 1091, 1150, 1183, 1202, 1317, 1335, 1347, 1348, 1372, 1385, 1450, 1465, 1477, 1560, 1620, 1648, 1669, 1704, 1793, 3059, 3163, 3180, 3185, 3193, 3208, 3210, 3593, 3706
Zero-point energy: 4.736 eV
Entropy at 298.15 K (vibrations below 60 cm^-1 counted as 60): 506.6 J/(mol K)
Rotational constants (GHz): 1.417, 0.271, 0.254